Calculated acidities (gas phase, 298.15 K, machine-learned potential, ±0.02 eV)

CC(=O)CCPc1ccc(C)cc1:

ion formed,atom,deprotonation enthalpy (eV)
CC(=O)[CH-]CPc1ccc(C)cc1,C,15.514
[CH2-]C(=O)CCPc1ccc(C)cc1,C,15.692

O=Cc1ccccc1CO:

ion formed,atom,deprotonation enthalpy (eV)
O=Cc1ccccc1C[O-],O,15.804

C#CCNC(=O)OCCO:

ion formed,atom,deprotonation enthalpy (eV)
C#CC[N-]C(=O)OCCO,N,15.022
[C-]#CCNC(=O)OCCO,C,15.889
C#CCNC(=O)OCC[O-],O,16.155

N#CCCCN:

ion formed,atom,deprotonation enthalpy (eV)
N#C[CH-]CCN,C,16.115
N#CCCC[NH-],N,16.667

SCNc1cccc(Br)c1:

ion formed,atom,deprotonation enthalpy (eV)
[S-]CNc1cccc(Br)c1,S,14.779
SC[N-]c1cccc(Br)c1,N,15.189

NCN=CCc1ccccc1:

ion formed,atom,deprotonation enthalpy (eV)
[NH-]CN=CCc1ccccc1,N,16.802

COC(=O)CSC[N+](=O)[O-]:

ion formed,atom,deprotonation enthalpy (eV)
COC(=O)CS[CH-][N+](=O)[O-],C,14.797
COC(=O)[CH-]SC[N+](=O)[O-],C,15.017

O=Cc1ccc(CO)o1:

ion formed,atom,deprotonation enthalpy (eV)
O=Cc1ccc(C[O-])o1,O,15.603

CC(C)(C)C=CCCN:

ion formed,atom,deprotonation enthalpy (eV)
CC(C)(C)C=CCC[NH-],N,17.119